**Star of single atoms of C, C21, calculated**

Start (Å):
C (0.00, 4.48, -0.03); C (-0.47, 3.11, -0.07); C (-0.79, 2.03, 0.01); C (-1.18, 0.79, -0.01); C (-1.53, -0.43, 0.09); C (-1.81, -1.63, -0.01); C (-2.28, -2.80, 0.04); C (-1.08, -2.57, 0.04); C (-0.07, -1.74, 0.10); C (0.95, -1.04, -0.07); C (1.82, -0.31, 0.03); C (2.88, 0.41, 0.03); C (3.78, 1.22, -0.05); C (1.88, 1.36, 0.02); C (0.55, 1.30, -0.13); C (-1.87, 1.28, -0.02); C (-3.11, 1.39, -0.04); C (-2.89, 0.41, 0.01); C (1.08, -2.37, 0.02); C (2.09, -3.12, 0.05); C (1.97, -1.58, -0.07)

Relaxed: C21
Energy released: 1551 kcal/mol, ±2%

Relaxed positions (Å):
C (0.20, 5.39, -0.09); C (-0.18, 4.17, -0.07); C (-0.58, 2.90, -0.06); C (-1.08, 0.87, -0.02); C (-2.09, -0.23, -0.01); C (-1.96, -1.65, 0.03); C (-2.52, -2.98, 0.05); C (-1.12, -2.69, 0.07); C (0.31, -2.72, 0.09); C (0.88, -1.47, 0.05); C (2.22, -1.12, 0.04); C (2.44, 0.29, -0.04); C (2.93, 1.64, -0.13); C (1.55, 1.28, -0.07); C (0.13, 1.57, -0.05); C (-1.83, 2.15, -0.04); C (-3.16, 1.83, -0.05); C (-3.26, 0.53, -0.03); C (1.44, -3.51, 0.12); C (2.77, -3.70, 0.12); C (2.81, -2.36, 0.07)